Enthalpies of isomers, computed (gas phase, 298.15 K):

**C8H18O3Si (±0.02 eV)**

isomer,relative enthalpy (eV)
C[Si](C)(C)O[C@]1(CO)CCOC1,0.000
C[Si](C)(C)COCOC[C@H]1CO1,2.791

**C9H8F3NO (±0.01 eV)**

isomer,relative enthalpy (eV)
O/C(=C\C(F)(F)F)Cc1ccncc1,0.000
O/C(=C/C(F)(F)F)Cc1ccncc1,0.108

**C15H27F3 (±0.012 eV)**

isomer,relative enthalpy (eV)
C[C@H]1C[C@H](C)[C@H](C(C)(C)C)CCC[C@@H]1C(F)(F)F,0.000
C[C@H]1C[C@H](C)[C@H](C(F)(F)F)CCC[C@H]1C(C)(C)C,0.018
C[C@H]1C[C@H](C)[C@H](C(F)(F)F)CCC[C@@H]1C(C)(C)C,0.123
C[C@H]1C[C@H](C)[C@@H](C(F)(F)F)CCC[C@@H]1C(C)(C)C,0.152

**C5H12O3S (±0.008 eV)**

isomer,relative enthalpy (eV)
COC[C@H](O)[C@H](O)SC,0.000
COC[C@H](O)[C@@H](O)SC,0.044